## Isomers of C9H15NO3 (computed, isolated molecules, 298.15 K, ±0.01 eV)

isomer,ΔH relative to the lowest isomer listed (eV)
COC(=O)[C@H]1CCC[C@@H](C(C)=O)N1,0.000
COC(=O)[C@H]1CCC[C@H](C(C)=O)N1,0.007